**Conformers (computed, isolated molecules, atoms numbered as in the SMILES, hydrogens last, from a machine-learned potential, ±0.4 kJ/mol)**

O=S(=O)(c1nnsn1)N(B(O)O)c1nnc[nH]1:

conformer: shape | ΔE (kJ/mol)
- 1: O1-S2-C4-N5 171°; O1-S2-N9-B10 21°; S2-N9-B10-O11 164°; N9-B10-O11-H18 -8°; N9-B10-O12-H19 0°; hydrogen bond O11-H···N14 1.79 Å; hydrogen bond O12-H···O1 1.86 Å; hydrogen bond N17-H···O3 2.02 Å | 0.00
- 2: O1-S2-C4-N5 25°; O1-S2-N9-B10 -19°; S2-N9-B10-O11 -162°; N9-B10-O11-H18 9°; N9-B10-O12-H19 -3°; hydrogen bond O11-H···N14 1.84 Å; hydrogen bond O12-H···O1 1.88 Å; hydrogen bond N17-H···O3 2.05 Å | 1.70
- 3: O1-S2-C4-N5 67°; O1-S2-N9-B10 -5°; S2-N9-B10-O11 176°; N9-B10-O11-H18 179°; N9-B10-O12-H19 1°; hydrogen bond O12-H···O1 1.86 Å | 7.86

O=S(=O)(c1nnsn1)c1nnccc1Cc1nn[nH]c1Cl:

- 1: O1-S2-C4-N5 24°; O1-S2-C9-N10 -154°; C13-C14-C15-C16 -113°; C14-C15-C16-N17 38° | 0.00
- 2: O1-S2-C4-N5 42°; O1-S2-C9-N10 -132°; C13-C14-C15-C16 -96°; C14-C15-C16-N17 56° | 0.47
- 3: O1-S2-C4-N5 -31°; O1-S2-C9-N10 119°; C13-C14-C15-C16 -77°; C14-C15-C16-N17 54° | 0.74
- 4: O1-S2-C4-N5 -161°; O1-S2-C9-N10 -111°; C13-C14-C15-C16 -45°; C14-C15-C16-N17 78° | 1.65
- 5: O1-S2-C4-N5 -32°; O1-S2-C9-N10 119°; C13-C14-C15-C16 41°; C14-C15-C16-N17 -78° | 1.75

O=S(=O)(c1nnsn1)c1sc(Oc2nc[nH]n2)nc1C(F)(F)F:

- 1: O1-S2-C4-N5 -159°; O1-S2-C9-S10 -138°; S10-C11-O12-C13 -2°; C11-O12-C13-N14 0°; N18-C19-C20-F21 -149° | 0.00
- 2: O1-S2-C4-N5 -71°; O1-S2-C9-S10 3°; S10-C11-O12-C13 170°; C11-O12-C13-N14 -74°; N18-C19-C20-F21 150° | 4.87
- 3: O1-S2-C4-N5 -96°; O1-S2-C9-S10 -2°; S10-C11-O12-C13 171°; C11-O12-C13-N14 -77°; N18-C19-C20-F21 -36° | 7.26

O=S(=O)(c1onc2ccccc12)[C@H]1CCc2cn[nH]c2C1:

- 1: O1-S2-C4-O5 -28°; O1-S2-C13-C14 37° | 0.00
- 2: O1-S2-C4-O5 174°; O1-S2-C13-C14 58° | 1.89
- 3: O1-S2-C4-O5 176°; O1-S2-C13-C14 -49° | 2.09
- 4: O1-S2-C4-O5 -170°; O1-S2-C13-C14 -173° | 2.81
- 5: O1-S2-C4-O5 -34°; O1-S2-C13-C14 -69° | 3.78

O=[N+]([O-])C#C[C@H]1SC[C@H](CNc2ccccc2)C[C@@H]1O:

- 1: C8-C9-C10-N11 -64°; C9-C10-N11-C12 180°; C10-N11-C12-C13 18°; C18-C19-O20-H36 -39°; C5 on C6 axial; C10 on C9 axial; O20 on C19 axial | 0.00
- 2: C8-C9-C10-N11 69°; C9-C10-N11-C12 64°; C10-N11-C12-C13 20°; C18-C19-O20-H36 -80°; C5 on C6 axial; C10 on C9 axial; O20 on C19 axial | 9.10
- 3: C8-C9-C10-N11 -61°; C9-C10-N11-C12 -179°; C10-N11-C12-C13 -18°; C18-C19-O20-H36 174°; C5 on C6 equatorial; C10 on C9 equatorial; O20 on C19 equatorial | 9.87
- 4: C8-C9-C10-N11 172°; C9-C10-N11-C12 176°; C10-N11-C12-C13 19°; C18-C19-O20-H36 174°; C5 on C6 equatorial; C10 on C9 equatorial; O20 on C19 equatorial | 10.33
- 5: C8-C9-C10-N11 -178°; C9-C10-N11-C12 -58°; C10-N11-C12-C13 -28°; C18-C19-O20-H36 69°; C5 on C6 equatorial; C10 on C9 equatorial; O20 on C19 equatorial | 13.27

O=[N+]([O-])C#C[C@H]1SC[C@@H](CNc2ccccc2)C[C@H]1O:

- 1: C8-C9-C10-N11 164°; C9-C10-N11-C12 61°; C10-N11-C12-C13 26°; C18-C19-O20-H36 89°; C5 on C6 equatorial; C10 on C9 axial; O20 on C19 axial | 0.00
- 2: C8-C9-C10-N11 172°; C9-C10-N11-C12 170°; C10-N11-C12-C13 163°; C18-C19-O20-H36 -179°; C5 on C6 equatorial; C10 on C9 axial; O20 on C19 axial | 8.13
- 3: C8-C9-C10-N11 60°; C9-C10-N11-C12 168°; C10-N11-C12-C13 -164°; C18-C19-O20-H36 -180°; hydrogen bond N11-H···O20 2.03 Å | 11.57
- 4: C8-C9-C10-N11 -171°; C9-C10-N11-C12 87°; C10-N11-C12-C13 168°; C18-C19-O20-H36 -179° | 13.77
- 5: C8-C9-C10-N11 -57°; C9-C10-N11-C12 -88°; C10-N11-C12-C13 -167°; C18-C19-O20-H36 -179° | 13.83